Tautomeric equilibria, calculated (isolated molecules, 298.15 K, from a machine-learned potential, ±3 kJ/mol):

| tautomer A | tautomer B | ΔH (A to B) (kJ/mol) | ΔG (A to B) (kJ/mol) |
| --- | --- | --- | --- |
| CCc1cncc(N=C(C)O)c1 | CCc1cncc(NC(C)=O)c1 | -46 | -49 |
| C=C(O)Nc1cncc(CC)c1 | CCc1cncc(NC(C)=O)c1 | -102 | -104 |
| CC(C)(C)C(O)C=CC(O)=C1CCC1 | CC(C)(C)C(O)C=CC(=O)C1CCC1 | -39 | -38 |
| CSC1=C(F)C=C(S)CC1C(=O)C(=O)N=N | CSc1c(F)cc(S)cc1C(=O)C(=O)NN | -193 | -190 |
| CSC1=C(C(O)=C(O)N=N)CC(=S)C=C1F | CSc1c(F)cc(S)cc1C(=O)C(=O)NN | -178 | -182 |
| CSc1c(F)cc(S)cc1C(O)C(=O)N=N | CSc1c(F)cc(S)cc1C(=O)C(=O)NN | -101 | -102 |
| CSC1=C(C(=O)C(=O)NN)CC(=S)C=C1F | CSc1c(F)cc(S)cc1C(=O)C(=O)NN | -96 | -96 |